## Geometry and vibrations, calculated (isolated molecules, Å, at the energy minimum)

### CS(=O)(=O)[C@@H]1CCCC[C@@H]2C[C@H]21, C9H16O2S

Frequencies (harmonic, cm-1): 54, 72, 128, 184, 199, 210, 247, 267, 292, 322, 349, 370, 397, 433, 471, 510, 516, 570, 708, 755, 786, 807, 836, 870, 899, 911, 927, 964, 970, 991, 991, 1033, 1036, 1066, 1095, 1110, 1116, 1154, 1175, 1193, 1221, 1235, 1256, 1263, 1266, 1289, 1310, 1346, 1350, 1360, 1376, 1384, 1385, 1404, 1459, 1460, 1463, 1487, 1495, 1500, 1504, 1519, 3014, 3031, 3041, 3044, 3063, 3068, 3070, 3078, 3087, 3091, 3120, 3135, 3161, 3169, 3178, 3225
Zero-point energy: 152.8 kcal/mol
Entropy at 298.15 K (vibrations below 60 cm^-1 counted as 60): 445.1 J/(mol K)
Rotational constants (GHz): 1.486, 0.616, 0.507

28
CS(=O)(=O)[C@@H]1CCCC[C@@H]2C[C@H]21
S 0.200 2.453 0.075
H -0.671 -3.478 -0.105
H 1.591 0.764 0.847
H -1.526 -1.066 2.339
C -0.515 -0.899 1.996
O 1.337 3.253 -0.283
C -0.027 -1.584 0.747
C -0.254 2.860 1.734
H 1.427 1.097 -1.833
H -0.668 -2.539 -2.435
C -0.098 -2.059 -1.637
C 0.720 0.749 0.190
H 2.008 -0.378 -1.108
H -0.568 3.901 1.702
H 0.612 2.747 2.380
H -1.074 2.222 2.050
H 0.215 -0.767 2.782
O -0.987 2.506 -0.735
C -0.374 -0.133 0.708
C 0.046 -0.562 -1.986
H -1.322 0.062 0.225
C 1.120 0.246 -1.224
C -0.743 -2.404 -0.284
H -0.917 -0.054 -1.922
H -1.804 -2.143 -0.290
H 0.330 -0.520 -3.039
H 1.043 -1.767 0.771
H 0.900 -2.507 -1.664

### CS(=O)(=O)[C@@H]1CCCC[C@@H]2CO[C@H](C(N)=O)[C@H]21, C11H19NO4S

Frequencies (harmonic, cm-1): 49, 68, 75, 86, 123, 154, 180, 194, 219, 241, 255, 259, 293, 300, 304, 326, 357, 381, 397, 434, 471, 485, 505, 526, 528, 550, 620, 631, 678, 683, 771, 796, 804, 853, 868, 901, 939, 948, 975, 980, 984, 992, 1022, 1041, 1057, 1081, 1092, 1105, 1123, 1128, 1144, 1153, 1172, 1192, 1224, 1244, 1263, 1267, 1281, 1303, 1316, 1320, 1327, 1334, 1352, 1359, 1362, 1380, 1388, 1394, 1396, 1400, 1412, 1426, 1460, 1481, 1490, 1494, 1502, 1509, 1520, 1607, 1756, 2982, 3015, 3020, 3028, 3032, 3035, 3047, 3050, 3061, 3074, 3077, 3085, 3103, 3119, 3124, 3159, 3170, 3604, 3746
Zero-point energy: 192.4 kcal/mol
Entropy at 298.15 K (vibrations below 60 cm^-1 counted as 60): 531.7 J/(mol K)
Rotational constants (GHz): 0.523, 0.436, 0.291

36
CS(=O)(=O)[C@@H]1CCCC[C@@H]2CO[C@H](C(N)=O)[C@H]21
H -1.227 2.698 1.143
C -0.281 0.779 1.198
S -1.792 0.244 2.026
C -2.945 -0.139 0.749
H -3.113 0.747 0.141
H -1.211 3.220 -1.106
H 2.187 0.993 -2.409
H 0.476 2.743 0.799
H -2.573 -0.984 0.174
C -0.710 2.269 -0.917
C 2.390 -1.004 -0.565
H -0.497 -0.471 -0.533
H 1.255 2.970 -1.386
H 2.048 0.972 0.144
C 1.250 0.875 -1.858
C 0.265 -0.256 0.217
H 2.093 -1.627 -1.419
H -3.859 -0.407 1.274
H 0.386 0.841 2.064
C 0.713 -1.595 0.835
H 0.304 2.549 -2.793
H 3.458 -0.811 -0.618
H 0.636 0.176 -2.433
O -1.147 -2.709 -0.230
O -2.298 1.366 2.765
C 1.535 0.252 -0.500
C 0.003 -2.779 0.170
H 1.710 -3.871 0.397
N 0.752 -3.898 0.103
H -1.408 1.493 -1.240
O 2.124 -1.683 0.656
H 0.352 -4.730 -0.287
C -0.440 2.186 0.591
C 0.553 2.229 -1.780
H 0.504 -1.660 1.900
O -1.490 -0.974 2.728

### CS(=O)(=O)C1CCCCCC1, C8H16O2S

Frequencies (harmonic, cm-1): 50, 73, 138, 193, 214, 218, 246, 270, 310, 313, 332, 376, 427, 484, 499, 520, 573, 676, 754, 783, 829, 850, 860, 870, 962, 967, 981, 985, 1004, 1039, 1045, 1096, 1136, 1144, 1173, 1184, 1231, 1239, 1257, 1276, 1319, 1326, 1346, 1353, 1360, 1371, 1387, 1395, 1402, 1404, 1406, 1462, 1466, 1488, 1493, 1495, 1499, 1510, 1514, 3013, 3018, 3024, 3036, 3038, 3045, 3053, 3063, 3066, 3070, 3076, 3086, 3090, 3093, 3166, 3179
Zero-point energy: 149.7 kcal/mol
Entropy at 298.15 K (vibrations below 60 cm^-1 counted as 60): 435.4 J/(mol K)
Rotational constants (GHz): 1.845, 0.657, 0.576

27
CS(=O)(=O)C1CCCCCC1
H 0.058 1.979 -0.869
C 1.343 -2.094 -0.634
H -1.566 3.168 1.159
H -2.187 2.538 -0.407
H 1.274 -3.073 -1.112
C 0.135 0.903 -0.706
H 2.268 -2.102 -0.049
C 1.485 0.410 -1.238
H -0.772 -1.825 -0.222
O -2.608 -0.089 0.381
C 0.343 -0.752 1.294
C 0.168 -1.923 0.325
C 1.453 -1.037 -1.726
H 0.079 -2.834 0.920
H -0.663 0.438 -1.288
S -1.838 0.819 1.187
H 2.265 0.540 -0.481
H 0.610 -1.143 -2.415
H 0.386 1.392 1.387
C -2.238 2.465 0.675
H 1.398 -0.674 1.565
H 1.766 1.046 -2.078
H 2.355 -1.233 -2.309
H -0.190 -0.948 2.225
H -3.258 2.625 1.016
C -0.102 0.626 0.780
O -1.964 0.776 2.617